Geometry and vibrations, calculated (gas phase, Å, at the energy minimum)

C[C@@H](CC=O)[C@@H]1CO1, C6H10O2:

18
C[C@@H](CC=O)[C@@H]1CO1
H 1.3448 -0.0148 -2.2378
C -0.5214 -2.1717 0.2140
H -1.4661 -0.6068 -0.9972
O 0.0533 -0.1204 2.5495
C 0.4566 0.1848 -0.2816
C 0.9291 0.7689 -1.6079
H -0.9319 1.6224 2.6383
H -1.1363 1.5851 0.1923
C -0.1695 1.2625 0.5935
H 0.4508 2.1657 0.5957
H -1.4323 -2.7479 0.3121
H 0.0991 1.2324 -2.1445
H 1.3064 -0.2493 0.2481
C -0.5302 -0.9222 -0.5398
C -0.3692 0.8866 2.0356
H 1.6934 1.5293 -1.4500
H 0.2142 -2.2931 0.9969
O 0.0093 -2.1113 -1.1171

Frequencies (harmonic, cm-1): 64, 105, 133, 179, 224, 239, 292, 314, 459, 488, 690, 714, 816, 862, 884, 944, 967, 997, 1005, 1088, 1128, 1152, 1159, 1177, 1200, 1247, 1291, 1309, 1332, 1393, 1413, 1422, 1451, 1466, 1504, 1512, 1539, 1782, 2924, 3015, 3032, 3048, 3066, 3095, 3106, 3122, 3131, 3222
Zero-point energy: 95.4 kcal/mol
Entropy at 298.15 K (vibrations below 60 cm^-1 counted as 60): 383.2 J/(mol K)
Rotational constants (GHz): 2.702, 1.738, 1.165

C[C@@H](CC=O)CC1CC1, C8H14O:

23
C[C@@H](CC=O)CC1CC1
H 2.2749 1.0110 2.9902
C 0.4918 0.0143 2.1409
C 1.5828 1.0483 2.1288
H -2.2128 -0.3917 2.0179
H -0.0959 0.2080 3.0460
C -1.6600 -0.8041 1.1736
H -1.1320 1.3520 -2.7938
O 1.7238 1.8928 1.2773
C 0.3772 -0.5508 -0.2986
C 0.4708 -0.1893 -2.8637
H 1.3418 -0.0428 -0.3646
C -0.2626 0.9844 -2.2709
H -1.4150 -1.8423 1.4071
H 0.9593 -0.9630 2.3072
C -0.3368 -0.3630 -1.6104
C -0.3934 -0.0014 0.9030
H -1.2698 -0.8981 -1.7262
H 0.3259 1.7399 -1.7702
H -2.3232 -0.8024 0.3101
H 0.5848 -1.6139 -0.1326
H 1.5464 -0.2080 -2.7656
H 0.0898 -0.6117 -3.7807
H -0.6675 1.0316 0.6754

Frequencies (harmonic, cm-1): 43, 70, 102, 142, 181, 191, 240, 298, 348, 369, 431, 454, 700, 715, 784, 813, 830, 857, 886, 917, 945, 975, 1002, 1002, 1048, 1076, 1077, 1136, 1142, 1172, 1202, 1204, 1226, 1234, 1298, 1313, 1333, 1383, 1400, 1415, 1422, 1434, 1452, 1474, 1487, 1505, 1511, 1519, 1779, 2916, 3006, 3008, 3028, 3038, 3052, 3071, 3100, 3118, 3140, 3145, 3162, 3227, 3240
Zero-point energy: 128.4 kcal/mol
Entropy at 298.15 K (vibrations below 60 cm^-1 counted as 60): 415.2 J/(mol K)
Rotational constants (GHz): 2.219, 1.056, 0.807

CC(CC=O)CC=O, C6H10O2:

18
CC(CC=O)CC=O
C 0.3122 0.1417 1.1409
H -0.6495 -1.0738 -1.9500
C 1.0866 -1.8865 -1.1069
H 0.6912 0.7951 -0.8451
H 0.9956 -2.8930 -1.5545
C -0.0928 0.2440 -0.3237
H 0.9871 1.3856 2.8375
H -1.3428 1.9898 -0.0419
H -0.5078 -0.2574 1.7492
C -1.4105 0.9956 -0.4764
H 1.1502 -0.5484 1.2730
C 0.7462 1.4398 1.7603
O 0.8563 2.4851 1.1667
H -0.8900 -1.7781 -0.3780
H -1.6766 1.1032 -1.5277
O 2.1715 -1.4594 -0.7932
C -0.2071 -1.1386 -0.9499
H -2.2195 0.4552 0.0198

Frequencies (harmonic, cm-1): 67, 91, 145, 162, 195, 198, 247, 322, 349, 409, 652, 704, 710, 758, 856, 892, 957, 972, 994, 1009, 1139, 1145, 1183, 1226, 1274, 1313, 1342, 1394, 1408, 1414, 1422, 1425, 1450, 1453, 1504, 1516, 1780, 1781, 2922, 2923, 3009, 3014, 3030, 3043, 3064, 3074, 3103, 3139
Zero-point energy: 94.6 kcal/mol
Entropy at 298.15 K (vibrations below 60 cm^-1 counted as 60): 392.4 J/(mol K)
Rotational constants (GHz): 3.067, 1.338, 1.054

C[C@@H](CC=O)C[N+](=O)[O-], C5H9NO3:

18
C[C@@H](CC=O)C[N+](=O)[O-]
C 1.1415 -0.3091 0.5138
N -0.7206 1.6859 -0.7820
O 0.1527 2.4222 -0.3401
H 0.1993 -0.5428 -2.0881
H -0.7098 -1.3335 0.7284
H 1.7710 -1.1972 0.3944
C -1.2022 0.5938 0.1107
C -0.2704 -0.6165 0.0317
C 1.2393 0.0918 1.9585
H -2.1956 0.3362 -0.2420
H -1.2288 1.0048 1.1139
H 0.3402 -2.1436 -1.3629
H 2.2378 0.4217 2.2921
O -1.1910 1.7553 -1.9070
H 1.6161 0.4705 -0.0868
O 0.3185 0.0494 2.7393
H -1.2518 -1.4630 -1.7092
C -0.2461 -1.2257 -1.3645

Frequencies (harmonic, cm-1): 27, 57, 120, 158, 185, 213, 248, 338, 339, 465, 498, 630, 698, 703, 796, 839, 908, 935, 962, 990, 1006, 1106, 1147, 1186, 1226, 1263, 1317, 1346, 1378, 1408, 1419, 1422, 1430, 1457, 1490, 1505, 1510, 1604, 1778, 2947, 3028, 3040, 3056, 3078, 3113, 3118, 3122, 3188
Zero-point energy: 91.2 kcal/mol
Entropy at 298.15 K (vibrations below 60 cm^-1 counted as 60): 403.7 J/(mol K)
Rotational constants (GHz): 2.409, 1.234, 0.988

C[C@@H](CC=O)Cc1ccccc1, C11H14O:

26
C[C@@H](CC=O)Cc1ccccc1
H 2.9163 1.0167 -3.3857
C 1.4342 -0.3141 -2.4177
C 0.1670 0.9094 1.7176
H -1.0422 0.5833 -1.4371
C -0.6918 0.5637 0.6719
C 2.4744 0.7717 -2.4027
H -1.8902 0.3914 4.3621
H 1.5239 -0.5854 -0.3110
C 0.7494 -0.5559 -1.0808
C -1.5570 0.4387 3.3351
H 1.9453 -1.2185 -2.7678
H 0.6881 -2.7148 -1.2748
O 2.8497 1.3492 -1.4105
H -0.7571 -1.8944 -1.8696
C -0.1945 0.6080 -0.7463
C -2.4206 0.0942 2.3027
H -0.4883 -2.0603 -0.1344
H -3.4303 -0.2227 2.5235
H 0.4165 1.1231 3.8352
H 0.7063 -0.0741 -3.2010
H 1.1753 1.2313 1.4877
H -2.6659 -0.1104 0.1801
C -1.9882 0.1576 0.9810
C -0.2602 0.8483 3.0381
C 0.0064 -1.8849 -1.0885
H 0.3335 1.5487 -0.9069

Frequencies (harmonic, cm-1): 32, 48, 91, 96, 152, 178, 236, 255, 304, 350, 370, 412, 412, 501, 591, 629, 698, 712, 717, 762, 834, 854, 863, 892, 917, 935, 978, 989, 1002, 1005, 1018, 1050, 1076, 1119, 1128, 1172, 1179, 1199, 1210, 1237, 1264, 1310, 1335, 1342, 1360, 1383, 1404, 1416, 1421, 1452, 1487, 1490, 1505, 1510, 1533, 1632, 1654, 1777, 2922, 3009, 3026, 3026, 3041, 3056, 3088, 3099, 3119, 3168, 3169, 3185, 3194, 3206
Zero-point energy: 139.8 kcal/mol
Entropy at 298.15 K (vibrations below 60 cm^-1 counted as 60): 447.9 J/(mol K)
Rotational constants (GHz): 1.900, 0.512, 0.441